Distorted molecules: computed positions (Å) and forces (kJ/mol/Å, ±0.9); atoms in the order of the SMILES, hydrogens last

C[S@@](=O)C[C@H](CC=O)C(C)(C)C

Energy above the relaxed shape: 694.5 kJ/mol

atom x y z Fx Fy Fz
C1 -3.165 0.965 -0.283 219.3 198.4 168.7
S2 -2.243 1.413 1.197 -164.5 40.6 211.1
O3 -2.427 0.366 2.256 -13.5 15.8 -53.2
C4 -0.673 1.289 0.604 584.2 -29.3 135.0
C5 -0.043 0.028 -0.029 -451.0 -292.8 515.5
C6 -0.070 -1.033 1.231 -486.7 -113.2 -465.2
C7 -1.349 -1.966 1.252 -329.5 264.5 -827.7
O8 -2.142 -2.092 0.105 431.2 26.9 604.6
C9 1.326 0.001 -0.483 -15.3 315.6 -549.9
C10 1.229 1.200 -1.678 609.0 -1052.6 181.4
C11 2.494 0.227 0.357 96.5 246.7 243.5
C12 1.573 -1.226 -1.192 114.5 -295.4 -639.2
H13 -2.842 0.012 -0.407 38.2 -265.2 -156.4
H14 -2.961 1.803 -0.893 41.7 21.7 -145.3
H15 -4.093 1.082 0.083 -339.7 -15.2 82.7
H16 0.125 1.576 1.494 -223.2 -43.1 -161.2
H17 -0.501 2.065 -0.065 -17.2 170.7 -126.0
H18 -0.895 -0.433 -0.632 188.8 44.1 -32.9
H19 -0.077 -0.699 2.153 74.4 206.0 428.0
H20 0.529 -1.816 1.049 328.9 -220.1 -31.4
H21 -1.733 -2.371 2.121 -46.0 -110.1 173.7
H22 2.173 1.079 -2.188 52.3 -63.1 -69.5
H23 0.590 0.982 -2.303 -678.3 -114.4 -543.4
H24 1.468 1.949 -1.281 129.1 1135.7 552.5
H25 2.555 -0.491 1.188 22.3 10.4 -37.1
H26 2.339 1.229 0.827 31.2 -53.9 16.1
H27 3.484 0.357 -0.153 -108.3 -63.1 5.8
H28 2.586 -1.238 -1.914 -215.9 41.1 212.5
H29 0.806 -1.587 -2.059 111.9 109.8 218.7
H30 1.693 -2.063 -0.569 15.3 -116.9 88.4

C=C(C)[C@@](N)(O)CCN

Energy above the relaxed shape: 46.2 kJ/mol

atom x y z Fx Fy Fz
C1 -2.234 -0.446 0.106 -84.2 39.3 172.8
C2 -1.022 -0.591 0.631 96.1 -38.2 -159.7
C3 -0.733 -0.617 2.074 156.1 113.3 86.2
C4 0.178 -0.810 -0.337 38.2 -27.5 108.7
N5 0.747 -2.129 -0.064 -407.9 -8.7 216.1
O6 -0.229 -0.754 -1.660 -23.8 -23.8 -82.5
C7 1.298 0.208 -0.077 -26.2 42.8 43.0
C8 0.859 1.666 -0.193 -16.4 -52.6 -161.8
N9 0.435 1.925 -1.658 132.8 -178.1 207.3
H10 -2.453 -0.458 -0.939 0.5 0.6 -27.8
H11 -3.033 -0.269 0.860 25.4 -21.5 -90.1
H12 -1.629 -0.525 2.660 -37.2 -25.5 26.2
H13 -0.137 -1.512 2.337 -43.6 43.2 -2.6
H14 -0.093 0.291 2.376 -70.3 -119.7 -42.6
H15 -0.007 -2.832 -0.260 99.6 84.3 27.6
H16 1.452 -2.318 -0.662 267.5 -54.5 -234.3
H17 -0.238 0.176 -1.926 -0.7 27.9 -4.0
H18 2.119 0.013 -0.769 0.5 -5.4 -7.7
H19 1.681 0.063 0.932 5.3 -14.6 0.1
H20 -0.026 1.843 0.397 -20.3 7.2 31.5
H21 1.674 2.311 0.156 -22.3 8.7 -22.7
H22 1.302 1.996 -2.157 20.4 15.1 -50.8
H23 0.010 2.796 -1.656 -89.7 187.7 -32.8

N#CCCC(=O)O/N=C\c1ccco1

Energy above the relaxed shape: 1048.5 kJ/mol

atom x y z Fx Fy Fz
N1 2.592 4.877 1.677 -181.0 -1060.9 350.6
C2 2.359 3.600 2.081 168.2 1209.8 -339.3
C3 1.942 2.216 2.169 511.3 208.6 -135.4
C4 1.234 1.968 0.816 -1664.7 -863.2 2582.3
C5 0.893 0.496 1.237 59.6 -293.8 -105.5
O6 1.247 -0.241 2.141 28.5 249.9 -23.2
O7 0.089 -0.245 0.417 -137.3 -58.9 -255.4
N8 -0.330 0.513 -0.657 -82.9 444.1 -191.4
C9 -1.029 0.151 -1.692 415.8 -945.2 799.4
C10 -1.317 -1.418 -1.650 186.2 413.6 248.8
C11 -1.106 -2.443 -0.792 85.7 -217.7 108.6
C12 -1.828 -3.528 -1.356 -188.5 494.9 -408.5
C13 -2.532 -3.035 -2.564 1021.6 712.5 1737.5
O14 -2.139 -1.749 -2.531 -409.5 0.0 -649.3
H15 1.572 2.074 3.146 -114.5 -79.7 51.8
H16 3.078 1.801 2.180 -262.0 -14.4 -9.1
H17 0.196 2.399 0.893 128.7 13.3 -53.7
H18 1.655 2.155 0.188 1428.4 583.8 -2170.9
H19 -1.609 0.571 -2.331 -256.8 393.2 -384.9
H20 -0.443 -2.608 0.076 -56.0 70.4 -79.3
H21 -1.713 -4.468 -1.137 24.2 -477.1 148.1
H22 -2.878 -3.512 -3.174 -705.1 -783.6 -1221.2

NCC[C@@H](O)[C@H](O)CO

Energy above the relaxed shape: 49.7 kJ/mol

atom x y z Fx Fy Fz
N1 1.005 -1.956 0.521 -208.6 33.0 65.4
C2 1.216 -1.711 -0.896 -73.2 -179.3 -118.9
C3 1.100 -0.261 -1.255 -141.8 3.2 -85.0
C4 -0.245 0.391 -0.807 191.2 237.1 -56.2
O5 -1.222 -0.542 -0.712 -41.4 -197.4 -42.3
C6 -0.032 1.230 0.493 -114.8 73.7 -174.5
O7 0.287 0.505 1.606 8.1 -44.4 120.4
C8 -1.350 1.969 0.819 211.8 173.7 79.1
O9 -2.321 1.080 1.215 -1.0 -197.1 228.3
H10 -0.016 -2.179 0.686 166.7 29.4 -26.3
H11 1.550 -2.708 0.880 30.1 -50.3 8.9
H12 2.214 -2.091 -1.164 -28.6 20.5 2.0
H13 0.455 -2.325 -1.523 120.4 98.0 84.6
H14 1.149 -0.180 -2.349 14.4 -5.2 19.4
H15 1.904 0.303 -0.849 71.9 46.8 36.9
H16 -0.520 1.170 -1.598 36.5 -69.4 79.3
H17 -1.941 -0.176 -0.225 -89.7 44.1 62.5
H18 0.744 1.978 0.265 -13.5 -3.5 -6.2
H19 0.702 -0.330 1.345 25.6 -43.4 -4.5
H20 -1.709 2.564 -0.019 -5.1 -18.1 -11.4
H21 -1.071 2.703 1.644 -54.5 -68.0 -71.9
H22 -1.884 0.559 1.987 -104.5 116.7 -189.8

CC(=O)C/C(O)=C/C(=O)C[Si](C)(C)C

Energy above the relaxed shape: 129.3 kJ/mol

atom x y z Fx Fy Fz
C1 -1.100 4.315 -1.281 -114.6 40.0 55.0
C2 -0.232 3.710 -0.256 105.6 -295.0 192.4
O3 -0.483 3.529 0.946 1.8 98.2 -227.1
C4 1.115 3.020 -0.766 -91.8 151.3 116.9
C5 0.935 1.668 -1.258 62.9 -7.9 271.1
O6 0.431 1.663 -2.396 -220.0 -148.8 -428.9
C7 1.193 0.542 -0.547 115.0 -78.2 102.7
C8 0.946 -0.764 -1.069 -228.5 46.4 -262.1
O9 0.373 -0.879 -2.225 109.6 35.9 170.1
C10 1.114 -1.958 -0.237 226.8 149.0 70.5
Si11 -0.170 -2.239 1.006 -274.4 -176.9 -101.1
C12 -0.349 -0.904 2.193 33.7 83.1 28.7
C13 -1.821 -2.446 -0.027 211.1 -174.1 12.0
C14 0.163 -3.854 1.875 -136.5 -162.4 -7.3
H15 -2.081 4.559 -0.806 79.9 11.1 -51.5
H16 -0.548 5.192 -1.606 -30.9 33.9 -29.5
H17 -1.264 3.661 -2.146 29.7 5.0 30.0
H18 1.562 3.610 -1.524 38.2 57.7 -83.5
H19 1.741 3.003 0.078 80.0 11.5 107.5
H20 0.229 0.673 -2.618 35.0 44.7 6.2
H21 1.720 0.584 0.402 -30.1 31.9 -13.4
H22 1.409 -2.778 -0.800 -27.4 -168.5 -132.0
H23 2.039 -1.808 0.334 4.4 27.6 38.1
H24 0.583 -0.683 2.687 29.4 -10.8 53.1
H25 -0.656 0.032 1.789 -19.4 73.2 -75.0
H26 -1.125 -1.124 2.889 -34.5 -44.7 81.7
H27 -1.730 -3.298 -0.763 9.8 73.1 76.5
H28 -2.650 -2.674 0.596 -80.9 4.8 52.2
H29 -1.970 -1.588 -0.614 -43.9 121.9 -62.0
H30 0.198 -4.707 1.116 -4.6 105.8 81.6
H31 1.115 -3.871 2.390 9.8 -1.5 34.0
H32 -0.703 -4.144 2.600 155.0 62.5 -107.3

CC/C=C/[C@@H](C=O)S(C)(=O)=O

Energy above the relaxed shape: 596.7 kJ/mol

atom x y z Fx Fy Fz
C1 2.328 -2.071 -0.667 -720.8 544.7 -186.7
C2 0.868 -2.548 -0.194 929.0 742.9 1126.8
C3 0.003 -1.496 0.501 339.9 4.8 -275.7
C4 0.139 -0.193 0.476 442.6 101.5 -137.0
C5 -0.746 0.801 1.114 194.3 -44.2 -248.8
C6 -0.007 2.029 1.567 11.7 355.7 121.0
O7 1.054 2.559 1.199 -222.7 -220.2 20.9
S8 -2.073 1.149 -0.007 1253.7 2328.5 541.0
C9 -1.043 1.829 -1.413 -591.4 -513.1 -276.1
O10 -2.822 0.226 -0.383 -1221.8 -1628.9 -575.9
O11 -2.642 2.470 0.534 98.2 -395.3 -82.9
H12 1.898 -1.410 -1.568 169.9 -99.6 113.5
H13 2.745 -2.852 -1.069 305.0 -377.1 -163.0
H14 2.783 -1.333 -0.051 68.7 -31.5 78.5
H15 1.272 -3.196 0.634 -125.5 -4.3 -30.2
H16 0.397 -3.046 -0.741 -659.3 -714.8 -852.8
H17 -0.846 -1.804 0.862 -438.7 -218.1 210.8
H18 1.182 0.158 0.012 -252.0 -10.9 95.2
H19 -1.230 0.355 1.881 -139.0 -112.8 290.5
H20 -0.636 2.598 2.354 88.8 -75.7 -86.4
H21 -0.643 0.911 -1.929 4.0 104.2 45.2
H22 -1.933 2.175 -2.132 191.7 -39.3 149.5
H23 -0.383 2.543 -1.250 273.9 303.3 122.9

CC(=O)OCc1ccc(F)cc1

Energy above the relaxed shape: 776.3 kJ/mol

atom x y z Fx Fy Fz
C1 1.518 0.969 -3.187 430.2 26.3 559.4
C2 1.354 0.009 -1.952 904.5 353.4 179.4
O3 2.323 -0.012 -1.137 -147.1 -32.1 -143.6
O4 0.311 -0.545 -1.684 -593.9 -87.3 -232.5
C5 -0.029 -1.436 -0.693 787.2 10.9 372.6
C6 -0.460 -0.777 0.519 59.0 123.5 377.9
C7 -1.730 -0.269 0.765 -328.1 -248.9 -338.7
C8 -2.204 0.401 1.927 -745.3 -275.3 -849.8
C9 -1.246 0.589 2.748 -1459.4 546.9 841.5
F10 -1.666 1.232 3.911 28.4 0.8 17.7
C11 -0.114 0.467 2.571 2195.5 -541.5 -220.7
C12 0.451 -0.470 1.583 91.1 298.8 -366.2
H13 0.934 1.758 -2.812 -58.6 150.8 -48.5
H14 1.181 0.462 -3.930 -231.4 -230.3 -509.7
H15 2.695 1.201 -3.294 -298.4 -40.8 39.6
H16 1.011 -2.191 -0.440 -272.1 229.7 -53.5
H17 -0.602 -2.025 -1.158 -491.6 -434.0 -272.9
H18 -2.480 -0.725 -0.143 135.6 186.8 260.6
H19 -3.455 0.589 1.713 386.7 -12.6 187.2
H20 0.732 0.655 3.283 -149.1 60.5 -28.3
H21 1.575 -0.317 1.067 -243.0 -85.5 228.2